**Calculated reaction enthalpies from bond strengths (gas phase, 298.15 K, bond dissociation enthalpies in kJ/mol, from a machine-learned potential, ±2 kJ/mol)**

CN(C)CC(=O)N(C)C[Si](C)(C)C + methane (C) -> CC(=O)N(C)C[Si](C)(C)C + trimethylamine (CN(C)C): ΔH 14.1 kJ/mol
  broken: C-C in CN(C)CC(=O)N(C)C[Si](C)(C)C 322.2, C-H in methane (C) 438.0
  formed: C-C in CC(=O)N(C)C[Si](C)(C)C 359.3, C-H in trimethylamine (CN(C)C) 386.8

C=CC=Cc1ccc(N)cc1 + chlorine (ClCl) -> hydrogen chloride (Cl) + C=CC=Cc1ccc(N)c(Cl)c1: ΔH -127.9 kJ/mol
  broken: H-C in C=CC=Cc1ccc(N)cc1 473.0, Cl-Cl in chlorine (ClCl) 242.0
  formed: H-Cl in hydrogen chloride (Cl) 431.1, C-Cl in C=CC=Cc1ccc(N)c(Cl)c1 411.8